Heats of reaction (calculated, isolated molecules, 298.15 K, ±0.7 kcal/mol):

reaction: type; heat of reaction (kcal/mol); ΔG (kcal/mol)
- CC(=CCC#N)N(C)C + water (O) = CC(C(O)CC#N)N(C)C: addition of water to the C=C bond; -8.1; 3.6
- CC(=CCC#N)N(C)C + hydrogen bromide (Br) = CC(C(Br)CC#N)N(C)C: addition of hydrogen bromide to the C=C bond; -12.5; -1.3
- CC(=CCC#N)S(C)=O + chlorine (ClCl) = CC(=CCC#N)S(=O)CCl + hydrogen chloride (Cl): chlorination of a saturated carbon; -23.5; -22.8
- CC(=CCC#N)S(C)=O + water (O) = CC(C(O)CC#N)S(C)=O: addition of water to the C=C bond; -13.8; -1.5
- CC(=CCC(=O)O)c1ccc(N)cc1 + hydrogen bromide (Br) = CC(Br)(CCC(=O)O)c1ccc(N)cc1: addition of hydrogen bromide to the C=C bond; -15.3; -3.9
- CC(=CCC(=O)O)c1ccc(N)cc1 + hydrogen bromide (Br) = CC(c1ccc(N)cc1)C(Br)CC(=O)O: addition of hydrogen bromide to the C=C bond; -14.5; -3.1
- CC(=CCCO)c1ccc(N)cc1 + chlorine (ClCl) = Nc1ccc(C(=CCCO)CCl)cc1 + hydrogen chloride (Cl): chlorination of a saturated carbon; -27.4; -26.7
- CC(=CCCO)c1ccc(N)cc1 + nitric acid (O[N+](=O)[O-]) = CC(=CCCO)c1ccc(N)c([N+](=O)[O-])c1 + water (O): nitration of the aromatic ring with nitric acid; -32.6; -30.6
- CC(=CCCl)c1ccc(C#N)cc1 + chlorine (ClCl) = CC(=CC(Cl)Cl)c1ccc(C#N)cc1 + hydrogen chloride (Cl): chlorination of a saturated carbon; -26.5; -25.8
- CC(=CCCl)c1ccc(C#N)cc1 + hydrogen bromide (Br) = CC(c1ccc(C#N)cc1)C(Br)CCl: addition of hydrogen bromide to the C=C bond; -15.2; -3.4
- CC(=CCCl)c1ccc(N)cc1 + hydrogen chloride (Cl) = CC(c1ccc(N)cc1)C(Cl)CCl: addition of hydrogen chloride to the C=C bond; -12.8; -1.3
- CC(=CCCl)c1ccc(N)cc1 + water (O) = CC(O)(CCCl)c1ccc(N)cc1: addition of water to the C=C bond; -9.8; 2.6
- CC(=CCF)Cc1ccccc1 + water (O) = CC(O)(CCF)Cc1ccccc1: addition of water to the C=C bond; -13.6; -1.5
- CC(=CCF)Cc1ccccc1 + chlorine (ClCl) = CC(=CCF)Cc1cccc(Cl)c1 + hydrogen chloride (Cl): chlorination of the aromatic ring; -29.7; -28.9
- CC(=CCO)N(C)C + water (O) = CN(C)C(C)(O)CCO: addition of water to the C=C bond; -13.0; -0.5
- CC(=CCO)N(C)C + bromine (BrBr) = CN(C)C(C)(Br)C(Br)CO: addition of bromine to the C=C bond; -29.7; -16.6